## Calculated heats of reaction (gas phase, 298.15 K, machine-learned potential, ±0.03 eV)

reaction: type, reaction enthalpy (eV), ΔG (eV), log10 K
NCC(=O)C(=O)F + C (methane) = CC(=O)F + NCC=O: exchange of groups with methane, -0.081, -0.170, 2.9
NCC(=O)C(=O)F + O (water) = NCC(O)(O)C(=O)F: hydration of the carbonyl group, -0.552, -0.011, 0.2
NCC(=O)C(=O)[N+](=O)[O-] + O (water) = NCC(=O)C(=O)O + O=[NH+][O-]: hydrolysis of the C(=O)-N bond, -0.593, -0.626, 10.6
NCC(=O)C(=O)[N+](=O)[O-] + 3 [H][H] (hydrogen) = NCC(=O)C(N)=O + 2 O (water): reduction of the nitro group with hydrogen, -5.832, -5.702, 96.4
O=C(CO)C(=O)C(F)F + C (methane) = CC(=O)C(=O)C(F)F + CO (methanol): exchange of groups with methane, 0.181, 0.079, -1.3
O=C(CO)C(=O)C(F)F + C (methane) = CC(=O)CO + O=CC(F)F: exchange of groups with methane, -0.030, -0.149, 2.5